Reaction enthalpies from bond strengths, calculated (gas phase, 298.15 K, bond dissociation enthalpies in kJ/mol, machine-learned potential, ±2 kJ/mol)

FC(F)C1CCON1 + ClCl (chlorine) -> Cl (hydrogen chloride) + FC(F)C1CC(Cl)ON1: ΔH -146 kJ/mol
  broken: H-C in FC(F)C1CCON1 397, Cl-Cl in ClCl (chlorine) 242
  formed: H-Cl in Cl (hydrogen chloride) 431, C-Cl in FC(F)C1CC(Cl)ON1 354